# Enthalpies of isomers of C5H5ClN2O2, computed (isolated molecules, 298.15 K, ±0.5 kcal/mol)

isomer: ΔH relative to the lowest isomer listed (kcal/mol)
O=[N+]([O-])c1ccc(CCl)[nH]1: 92.2
N#CC/C=N\OC(=O)CCl: 74.1
N#CCC(=O)O/N=C/CCl: 72.8
CC(=O)Oc1cc(Cl)n[nH]1: 38.3
O=C(O)c1cc(CCl)[nH]n1: 25.5
O=c1cc(CCl)[nH]c(=O)[nH]1: 0.0